Heats of reaction, calculated (isolated molecules, 298.15 K, ±0.5 kcal/mol):

reaction: type | ΔH (kcal/mol) | ΔG (kcal/mol)
- CC(=O)CCC(C)C#N + [H][H] -> CC(O)CCC(C)C#N: hydrogenation of the C=O bond | -12.1 | -3.2
- CC(=O)CCC(C)C#N + CO -> COC(C)(O)CCC(C)C#N: addition of methanol to the carbonyl group | -7.2 | 6.4
- CC(=O)CCC(C)C#N + NO -> CC(CCC(C)C#N)=NO + O: oxime formation | -9.3 | -7.9
- CC(=O)CCC(C)C#N + ClCl -> CC(=O)C(Cl)CC(C)C#N + Cl: chlorination of a saturated carbon | -26.9 | -26.3
- CC(=O)CCC(C)C#N + O -> CC(C#N)CCC(C)(O)O: hydration of the carbonyl group | -4.1 | 8.4
- CC(=O)CCC(C)C#N + O -> CC(=O)CCC(C)C(N)=O: addition of water to the C≡N bond | -17.6 | -5.4
- CC(=O)CCC(C)C#N + C -> CCC#N + CCCC(C)=O: exchange of groups with methane | 5.5 | 3.0
- CC(=O)CCC(C)C#N + C -> C#N + CC(=O)CCC(C)C: exchange of groups with methane | 11.6 | 11.1
- CC(C#N)B(O)O + C -> C#N + CC(C)B(O)O: exchange of groups with methane | 13.5 | 13.2
- CC(C#N)B(O)O + C -> CC + N#CCB(O)O: exchange of groups with methane | 1.4 | 0.5
- CC(C#N)B(O)O + O -> CC(B(O)O)C(N)=O: addition of water to the C≡N bond | -19.7 | -8.2
- CC(C#N)B(O)O + ClCl -> CC(Cl)(C#N)B(O)O + Cl: chlorination of a saturated carbon | -24.0 | -23.2
- CC(C#N)B(O)O + ClCl -> N#CC(CCl)B(O)O + Cl: chlorination of a saturated carbon | -27.0 | -26.5
- CC(C#N)C#N + ClCl -> CC(Cl)(C#N)C#N + Cl: chlorination of a saturated carbon | -20.5 | -19.8
- CC(C#N)C#N + O -> CC(C#N)C(N)=O: addition of water to the C≡N bond | -24.1 | -12.8
- CC(C#N)C#N + C -> C#N + CC(C)C#N: exchange of groups with methane | 1.0 | 0.7
- CC(C#N)C#N + ClCl -> N#CC(C#N)CCl + Cl: chlorination of a saturated carbon | -24.0 | -23.7
- CC(C#N)C1CCC1 + ClCl -> N#CC(CCl)C1CCC1 + Cl: chlorination of a saturated carbon | -26.8 | -26.4
- CC(C#N)C1CCC1 + C -> C#N + CC(C)C1CCC1: exchange of groups with methane | 9.9 | 9.6
- CC(C#N)C1CCC1 + [H][H] -> CCCCC(C)C#N: opening of the four-membered ring with hydrogen | -33.5 | -26.8
- CC(C#N)C1CCC1 + O -> CC(C(N)=O)C1CCC1: addition of water to the C≡N bond | -16.4 | -5.7
- CC(C#N)C1CCC1 + [H][H] -> CCC(C)C(C)C#N: opening of the four-membered ring with hydrogen | -34.4 | -27.0
- CC(C#N)C1CCC1 + ClCl -> CC(C#N)C1CC(Cl)C1 + Cl: chlorination of a saturated carbon | -31.3 | -31.0
- CC(C#N)C1CO1 + C -> CC + N#CCC1CO1: exchange of groups with methane | 4.4 | 3.5
- CC(C#N)C1CO1 + C -> CC1CO1 + CCC#N: exchange of groups with methane | 2.3 | 0.3
- CC(C#N)C1CO1 + ClCl -> CC(C#N)C1(Cl)CO1 + Cl: chlorination of a saturated carbon | -29.7 | -29.0
- CC(C#N)C1CO1 + O -> CC(C(N)=O)C1CO1: addition of water to the C≡N bond | -19.8 | -8.1
- CC(C#N)C1CO1 + O -> CC(C#N)C(O)CO: opening of the epoxide with water | -23.3 | -12.6
- CC(C#N)C1CO1 + ClCl -> N#CC(CCl)C1CO1 + Cl: chlorination of a saturated carbon | -26.0 | -25.3
- CC(C#N)CBr + N -> CC(C#N)CN + Br: exchange of bromine for amino | 2.9 | 3.5
- CC(C#N)CBr -> C=C(C)C#N + Br: loss of hydrogen bromide | 13.5 | 2.9
- CC(C#N)CBr + O -> CC(CBr)C(N)=O: addition of water to the C≡N bond | -19.0 | -7.6
- CC(C#N)CBr + ClCl -> CC(Cl)(C#N)CBr + Cl: chlorination of a saturated carbon | -25.4 | -24.6
- CC(C#N)CBr + C -> C#N + CC(C)CBr: exchange of groups with methane | 7.2 | 6.9
- CC(C#N)CBr + Cl -> CC(C#N)CCl + Br: exchange of bromine for chlorine | 2.0 | 2.0
- CC(C#N)CBr + ClCl -> CC(C#N)C(Cl)Br + Cl: chlorination of a saturated carbon | -24.7 | -24.0